A distorted molecule, computed positions (Å), displacements from the relaxed shape (Å), forces (kcal/mol/Å, ±0.2) and work on the way back, half of force times distance (kcal/mol). Atoms in the order of the SMILES, hydrogens last

C[C@H]1C(=O)NC(=O)[C@@H]1S(C)(=O)=O

atom	x (Å)	y (Å)	z (Å)	dx (Å)	dy (Å)	dz (Å)	Fx (kcal/mol/Å)	Fy (kcal/mol/Å)	Fz (kcal/mol/Å)	work (kcal/mol)
C1	1.812	0.357	1.589	-0.085	-0.109	0.040	86.0	183.7	-95.0	15.6
C2	1.172	0.681	0.241	0.078	0.021	-0.033	-75.5	-38.5	83.0	4.7
C3	2.009	0.602	-0.892	0.070	0.146	0.082	23.9	-93.2	-102.3	10.2
O4	3.089	0.980	-1.228	0.086	0.026	-0.006	-15.8	14.5	16.3	0.5
N5	1.289	-0.458	-1.787	0.024	-0.026	0.018	19.6	77.2	103.5	-0.2
C6	0.162	-0.919	-1.307	0.058	0.026	-0.025	-93.2	-91.3	-20.4	3.6
O7	-0.618	-1.772	-1.874	-0.001	-0.020	-0.063	56.6	64.7	37.9	1.9
C8	-0.071	-0.412	0.102	0.002	-0.091	0.004	35.3	268.6	-241.6	12.7
S9	-1.530	0.607	0.150	0.092	0.038	-0.080	-67.7	-158.1	294.4	17.9
C10	-3.000	-0.780	0.126	-0.138	-0.108	0.028	44.2	54.3	-19.1	6.2
O11	-1.684	1.302	-0.975	0.020	-0.133	-0.068	-6.0	123.0	-169.1	2.5
O12	-1.605	1.182	1.578	0.049	0.064	0.024	20.2	-22.6	-103.7	1.5
H13	2.282	-0.494	1.610	0.016	0.063	-0.012	48.3	-113.5	6.5	3.2
H14	2.811	1.228	1.534	0.061	0.089	-0.023	-56.3	-58.4	11.7	4.5
H15	1.340	0.691	2.401	0.070	0.016	-0.011	-53.9	16.1	67.0	2.1
H16	0.721	1.648	0.169	-0.009	-0.041	-0.056	-4.5	21.1	14.3	0.8
H17	1.546	-0.641	-2.661	-0.069	0.060	0.050	33.8	-20.5	-99.7	4.3
H18	-0.012	-1.051	0.706	0.070	0.054	-0.150	9.6	-211.7	210.6	21.2
H19	-2.692	-1.190	-0.888	0.052	-0.002	-0.039	-27.3	4.8	27.3	1.2
H20	-2.870	-1.526	0.957	-0.102	-0.173	0.017	-7.2	25.6	-18.2	2.0
H21	-3.868	-0.004	0.177	-0.060	0.133	0.031	30.0	-45.8	-3.3	4.0

Sum of the work: 120.4 kcal/mol. Energy above the relaxed shape: 122.7 kcal/mol